**Computed reaction energies (isolated molecules, 298.15 K, ±0.04 eV)**

reaction: type, heat of reaction (eV), ΔG (eV)
- Sc1cscc1S + nitric acid (O[N+](=O)[O-]) → O=[N+]([O-])c1scc(S)c1S + water (O): nitration of the aromatic ring with nitric acid, -1.150, -1.069
- Sc1cscc1S + chlorine (ClCl) → Sc1csc(Cl)c1S + hydrogen chloride (Cl): chlorination of the aromatic ring, -1.096, -1.080
- c1ccc(Cc2ccsc2)cc1 + nitric acid (O[N+](=O)[O-]) → O=[N+]([O-])c1cc(Cc2ccccc2)cs1 + water (O): nitration of the aromatic ring with nitric acid, -1.156, -1.084
- c1ccc(Cc2ccsc2)cc1 + methane (C) → toluene (Cc1ccccc1) + Cc1ccsc1: exchange of groups with methane, 0.114, -0.025
- c1ccc(Cc2ccsc2)cc1 + chlorine (ClCl) → Clc1sccc1Cc1ccccc1 + hydrogen chloride (Cl): chlorination of the aromatic ring, -1.136, -1.105
- c1ccc(Cc2ccsc2)cc1 + nitric acid (O[N+](=O)[O-]) → O=[N+]([O-])c1cscc1Cc1ccccc1 + water (O): nitration of the aromatic ring with nitric acid, -1.264, -1.189
- c1ccc(Cc2ccsc2)cc1 + chlorine (ClCl) → Clc1ccc(Cc2ccsc2)cc1 + hydrogen chloride (Cl): chlorination of the aromatic ring, -1.280, -1.252
- c1ccc(Cc2ccsc2)cc1 + chlorine (ClCl) → ClC(c1ccccc1)c1ccsc1 + hydrogen chloride (Cl): chlorination of a saturated carbon, -1.235, -1.202
- c1ccc(Cc2cscc2-c2ccccc2)cc1 + nitric acid (O[N+](=O)[O-]) → O=[N+]([O-])c1ccc(Cc2cscc2-c2ccccc2)cc1 + water (O): nitration of the aromatic ring with nitric acid, -1.374, -1.293
- c1ccc(Cc2cscc2-c2ccccc2)cc1 + chlorine (ClCl) → ClC(c1ccccc1)c1cscc1-c1ccccc1 + hydrogen chloride (Cl): chlorination of a saturated carbon, -1.236, -1.204
- c1ccc(Cc2cscc2-c2ccccc2)cc1 + nitric acid (O[N+](=O)[O-]) → O=[N+]([O-])c1cccc(Cc2cscc2-c2ccccc2)c1 + water (O): nitration of the aromatic ring with nitric acid, -1.396, -1.307
- c1ccc(Cc2cscc2-c2ccccc2)cc1 + chlorine (ClCl) → Clc1scc(-c2ccccc2)c1Cc1ccccc1 + hydrogen chloride (Cl): chlorination of the aromatic ring, -1.142, -1.113
- c1ccc(Cc2cscc2-c2ccccc2)cc1 + chlorine (ClCl) → Clc1cccc(-c2cscc2Cc2ccccc2)c1 + hydrogen chloride (Cl): chlorination of the aromatic ring, -1.295, -1.258
- c1ccc(Cc2cscc2-c2ccccc2)cc1 + methane (C) → toluene (Cc1ccccc1) + Cc1cscc1-c1ccccc1: exchange of groups with methane, 0.163, 0.004
- c1ccc(Cc2cscc2C2CC2)cc1 + chlorine (ClCl) → ClC(c1ccccc1)c1cscc1C1CC1 + hydrogen chloride (Cl): chlorination of a saturated carbon, -1.231, -1.194
- c1ccc(Cc2cscc2C2CC2)cc1 + chlorine (ClCl) → Clc1ccccc1Cc1cscc1C1CC1 + hydrogen chloride (Cl): chlorination of the aromatic ring, -1.302, -1.257
- c1ccc(Cc2cscc2C2CC2)cc1 + chlorine (ClCl) → Clc1cccc(Cc2cscc2C2CC2)c1 + hydrogen chloride (Cl): chlorination of the aromatic ring, -1.292, -1.251
- c1ccc(Cc2cscc2C2CC2)cc1 + nitric acid (O[N+](=O)[O-]) → O=[N+]([O-])c1ccccc1Cc1cscc1C1CC1 + water (O): nitration of the aromatic ring with nitric acid, -1.246, -1.154
- c1ccc(Cc2cscc2C2CC2)cc1 + hydrogen ([H][H]) → CC(C)c1cscc1Cc1ccccc1: opening of the three-membered ring with hydrogen, -1.589, -1.232
- c1ccc(Cc2cscc2C2CC2)cc1 + nitric acid (O[N+](=O)[O-]) → O=[N+]([O-])c1ccc(Cc2cscc2C2CC2)cc1 + water (O): nitration of the aromatic ring with nitric acid, -1.350, -1.273
- c1ccc(Cc2cscc2C2CC2)cc1 + methane (C) → toluene (Cc1ccccc1) + Cc1cscc1C1CC1: exchange of groups with methane, 0.156, 0.001
- c1ccc(Cc2cscc2C2CC2)cc1 + hydrogen ([H][H]) → CCCc1cscc1Cc1ccccc1: opening of the three-membered ring with hydrogen, -1.570, -1.220